Geometry, computed (gas phase, Å, at the energy minimum)

**C=C/C=C/[C@H](C=O)C(=C)C, C9H12O**

Rotational constants (GHz): 1.894, 0.712, 0.604

22
C=C/C=C/[C@H](C=O)C(=C)C
C 2.151 0.599 -3.460
C 1.278 0.960 -2.513
C 0.645 0.021 -1.603
C -0.225 0.383 -0.653
C -0.867 -0.590 0.285
C -2.361 -0.351 0.428
O -2.935 0.649 0.075
C -0.297 -0.544 1.693
C 0.022 -1.670 2.334
C -0.162 0.812 2.318
H 2.601 1.327 -4.118
H 2.432 -0.437 -3.595
H 1.011 2.004 -2.397
H 0.907 -1.027 -1.719
H -0.498 1.426 -0.543
H -0.744 -1.610 -0.089
H -2.903 -1.167 0.939
H -0.076 -2.636 1.857
H 0.400 -1.649 3.347
H 0.144 0.731 3.358
H -1.105 1.361 2.273
H 0.580 1.408 1.785

**C=C/C=C/[C@H](C=O)C(=O)OC, C8H10O3**

Rotational constants (GHz): 2.131, 0.510, 0.453

21
C=C/C=C/[C@H](C=O)C(=O)OC
C 0.122 3.614 2.490
C -0.193 2.338 2.237
C -0.049 1.724 0.929
C -0.358 0.446 0.675
C -0.250 -0.175 -0.684
C -1.633 -0.187 -1.331
O -2.215 -1.180 -1.677
C 0.279 -1.590 -0.633
O 0.181 -2.325 0.314
O 0.845 -1.925 -1.796
C 1.276 -3.291 -1.870
H 0.503 4.259 1.709
H 0.007 4.038 3.476
H -0.573 1.708 3.033
H 0.342 2.351 0.133
H -0.738 -0.197 1.460
H 0.388 0.433 -1.330
H -2.081 0.816 -1.438
H 1.692 -3.411 -2.863
H 0.428 -3.954 -1.724
H 2.025 -3.491 -1.109